Conformers (calculated, isolated molecules, atoms numbered as in the SMILES, hydrogens last, from a machine-learned potential, ±0.1 kcal/mol)

**Nc1cc(CO[C@H]2C[C@H]3CCN[C@@H]3CN2)no1**

conformer	shape	energy above the lowest (kcal/mol)
1	H18-N1-C2-C3 -159°; C3-C4-C5-O6 -53°; C4-C5-O6-C7 -75°; C5-O6-C7-C8 163°; O6 on C7 equatorial; C10 on C9 equatorial; N12 on C13 equatorial	0.00
2	H18-N1-C2-C3 159°; C3-C4-C5-O6 45°; C4-C5-O6-C7 -175°; C5-O6-C7-C8 169°; O6 on C7 equatorial; C10 on C9 equatorial; N12 on C13 equatorial	1.45
3	H18-N1-C2-C3 -26°; C3-C4-C5-O6 -179°; C4-C5-O6-C7 -77°; C5-O6-C7-C8 164°; O6 on C7 equatorial; C10 on C9 equatorial; N12 on C13 equatorial	2.14
4	H18-N1-C2-C3 -157°; C3-C4-C5-O6 49°; C4-C5-O6-C7 -159°; C5-O6-C7-C8 -55°; O6 on C7 equatorial; C10 on C9 equatorial; N12 on C13 equatorial	2.61
5	H18-N1-C2-C3 -26°; C3-C4-C5-O6 40°; C4-C5-O6-C7 69°; C5-O6-C7-C8 86°; O6 on C7 equatorial; C10 on C9 equatorial; N12 on C13 equatorial	2.67

**Nc1cc(CO[C@H]2C[C@@H]3CCN[C@H]3CN2)no1**

conformer	shape	energy above the lowest (kcal/mol)
1	H18-N1-C2-C3 -27°; C3-C4-C5-O6 -63°; C4-C5-O6-C7 -57°; C5-O6-C7-C8 -173°; O6 on C7 axial; C10 on C9 equatorial; N12 on C13 equatorial	0.00
2	H18-N1-C2-C3 28°; C3-C4-C5-O6 -119°; C4-C5-O6-C7 82°; C5-O6-C7-C8 169°; O6 on C7 axial; C10 on C9 equatorial; N12 on C13 equatorial	3.49
3	H18-N1-C2-C3 -159°; C3-C4-C5-O6 -53°; C4-C5-O6-C7 -75°; C5-O6-C7-C8 165°	7.26
4	H18-N1-C2-C3 -27°; C3-C4-C5-O6 -48°; C4-C5-O6-C7 -74°; C5-O6-C7-C8 166°	7.26
5	H18-N1-C2-C3 27°; C3-C4-C5-O6 -51°; C4-C5-O6-C7 180°; C5-O6-C7-C8 168°	8.23

**CC(C)(C)[C@@H]1C=C[C@@H](c2ccco2)C=C1**

conformer	shape	energy above the lowest (kcal/mol)
1	C1-C2-C5-C6 -176°; C7-C8-C9-C10 -118°	0.00
2	C1-C2-C5-C6 -58°; C7-C8-C9-C10 62°	0.35

**C=CC/C=N\C(=O)Cc1cccs1**

conformer	shape	energy above the lowest (kcal/mol)
1	C1-C2-C3-C4 -111°; C2-C3-C4-N5 -118°; C4-N5-C6-O7 -74°; N5-C6-C8-C9 -66°; C6-C8-C9-C10 99°	0.00
2	C1-C2-C3-C4 -111°; C2-C3-C4-N5 -119°; C4-N5-C6-O7 -73°; N5-C6-C8-C9 -71°; C6-C8-C9-C10 -77°	0.16
3	C1-C2-C3-C4 -112°; C2-C3-C4-N5 -101°; C4-N5-C6-O7 75°; N5-C6-C8-C9 77°; C6-C8-C9-C10 -92°	0.51
4	C1-C2-C3-C4 113°; C2-C3-C4-N5 99°; C4-N5-C6-O7 -75°; N5-C6-C8-C9 -81°; C6-C8-C9-C10 -82°	0.53
5	C1-C2-C3-C4 -121°; C2-C3-C4-N5 138°; C4-N5-C6-O7 71°; N5-C6-C8-C9 73°; C6-C8-C9-C10 -93°	0.78